Computed enthalpies of homolysis (isolated molecules, 298.15 K, ±0.5 kcal/mol)

**CN(CCN)C(=O)CC1CC1**

| bond | radicals formed | enthalpy of homolysis (kcal/mol) |
| --- | --- | --- |
| C-H | CN(CCN)C(=O)CC1[CH]C1 + [H] | 108.6 |
| C-H | CN(CCN)C(=O)C[C]1CC1 + [H] | 105.9 |
| N-H | CN(CC[NH])C(=O)CC1CC1 + [H] | 99.5 |
| C-C | [CH2]C(=O)N(C)CCN + [CH]1CC1 | 95.1 |
| C-H | CN([CH]CN)C(=O)CC1CC1 + [H] | 93.3 |
| C-H | [CH2]N(CCN)C(=O)CC1CC1 + [H] | 91.7 |
| C-H | CN(CCN)C(=O)[CH]C1CC1 + [H] | 91.3 |
| C-H | CN(C[CH]N)C(=O)CC1CC1 + [H] | 90.5 |
| C-N | C[N]C(=O)CC1CC1 + [CH2]CN | 90.4 |
| C-N | C[N]CCN + O=[C]CC1CC1 | 89.5 |
| C-N | [CH3] + NCC[N]C(=O)CC1CC1 | 87.9 |
| C-N | [CH2]CN(C)C(=O)CC1CC1 + [NH2] | 87.3 |
| C-C | CN([C]=O)CCN + [CH2]C1CC1 | 82.0 |
| C-C | [CH2]N(C)C(=O)CC1CC1 + [CH2]N | 76.5 |

**CN(CCN)C(=O)CCO**

| bond | radicals formed | enthalpy of homolysis (kcal/mol) |
| --- | --- | --- |
| O-H | CN(CCN)C(=O)CC[O] + [H] | 109.3 |
| N-H | CN(CC[NH])C(=O)CCO + [H] | 102.4 |
| C-O | [CH2]CC(=O)N(C)CCN + [OH] | 99.0 |
| C-H | CN(CCN)C(=O)[CH]CO + [H] | 98.4 |
| C-H | CN([CH]CN)C(=O)CCO + [H] | 96.8 |
| C-H | CN(CCN)C(=O)C[CH]O + [H] | 96.1 |
| C-N | C[N]CCN + O=[C]CCO | 93.9 |
| C-H | [CH2]N(CCN)C(=O)CCO + [H] | 93.6 |
| C-N | C[N]C(=O)CCO + [CH2]CN | 93.5 |
| C-H | CN(C[CH]N)C(=O)CCO + [H] | 92.0 |
| C-C | CN([C]=O)CCN + [CH2]CO | 90.7 |
| C-N | [CH3] + NCC[N]C(=O)CCO | 89.6 |
| C-C | [CH2]C(=O)N(C)CCN + [CH2]O | 88.8 |
| C-N | [CH2]CN(C)C(=O)CCO + [NH2] | 88.8 |
| C-C | [CH2]N(C)C(=O)CCO + [CH2]N | 77.0 |

**CN(CCN)C(=O)CCc1ccccc1**

| bond | radicals formed | enthalpy of homolysis (kcal/mol) |
| --- | --- | --- |
| C-H | CN(CCN)C(=O)CCc1cc[c]cc1 + [H] | 112.9 |
| C-H | CN(CCN)C(=O)CCc1c[c]ccc1 + [H] | 112.4 |
| C-H | CN(CCN)C(=O)CCc1[c]cccc1 + [H] | 112.3 |
| C-C | [CH2]CC(=O)N(C)CCN + [c]1ccccc1 | 103.8 |
| N-H | CN(CC[NH])C(=O)CCc1ccccc1 + [H] | 99.9 |
| C-H | CN([CH]CN)C(=O)CCc1ccccc1 + [H] | 95.2 |
| C-H | CN(CCN)C(=O)[CH]Cc1ccccc1 + [H] | 95.0 |
| C-H | [CH2]N(CCN)C(=O)CCc1ccccc1 + [H] | 92.0 |
| C-H | CN(C[CH]N)C(=O)CCc1ccccc1 + [H] | 91.1 |
| C-N | C[N]CCN + O=[C]CCc1ccccc1 | 90.9 |
| C-N | C[N]C(=O)CCc1ccccc1 + [CH2]CN | 90.7 |
| C-H | CN(CCN)C(=O)C[CH]c1ccccc1 + [H] | 90.4 |
| C-N | [CH3] + NCC[N]C(=O)CCc1ccccc1 | 88.8 |
| C-C | CN([C]=O)CCN + [CH2]Cc1ccccc1 | 87.2 |
| C-N | [CH2]CN(C)C(=O)CCc1ccccc1 + [NH2] | 87.0 |
| C-C | [CH2]N(C)C(=O)CCc1ccccc1 + [CH2]N | 76.4 |
| C-C | [CH2]C(=O)N(C)CCN + [CH2]c1ccccc1 | 76.0 |

**CN(CCN)C(=O)CN**

| bond | radicals formed | enthalpy of homolysis (kcal/mol) |
| --- | --- | --- |
| N-H | CN(CC[NH])C(=O)CN + [H] | 99.4 |
| N-H | CN(CCN)C(=O)C[NH] + [H] | 99.4 |
| C-H | CN([CH]CN)C(=O)CN + [H] | 96.5 |
| C-H | [CH2]N(CCN)C(=O)CN + [H] | 93.0 |
| C-H | CN(C[CH]N)C(=O)CN + [H] | 92.0 |
| C-N | C[N]C(=O)CN + [CH2]CN | 90.6 |
| C-N | C[N]CCN + NC[C]=O | 89.6 |
| C-N | [CH3] + NCC[N]C(=O)CN | 87.3 |
| C-N | [CH2]CN(C)C(=O)CN + [NH2] | 87.2 |
| C-N | [CH2]C(=O)N(C)CCN + [NH2] | 83.4 |
| C-H | CN(CCN)C(=O)[CH]N + [H] | 81.2 |
| C-C | CN([C]=O)CCN + [CH2]N | 78.8 |
| C-C | [CH2]N(C)C(=O)CN + [CH2]N | 75.2 |

**CN(CCN)C(=O)CS**

| bond | radicals formed | enthalpy of homolysis (kcal/mol) |
| --- | --- | --- |
| N-H | CN(CC[NH])C(=O)CS + [H] | 99.6 |
| C-H | CN([CH]CN)C(=O)CS + [H] | 95.4 |
| C-H | [CH2]N(CCN)C(=O)CS + [H] | 92.3 |
| C-N | C[N]C(=O)CS + [CH2]CN | 90.9 |
| C-N | C[N]CCN + O=[C]CS | 90.4 |
| C-H | CN(C[CH]N)C(=O)CS + [H] | 90.2 |
| C-N | [CH3] + NCC[N]C(=O)CS | 88.6 |
| S-H | CN(CCN)C(=O)C[S] + [H] | 87.6 |
| C-N | [CH2]CN(C)C(=O)CS + [NH2] | 86.9 |
| C-H | CN(CCN)C(=O)[CH]S + [H] | 84.7 |
| C-C | CN([C]=O)CCN + [CH2]S | 78.6 |
| C-C | [CH2]N(C)C(=O)CS + [CH2]N | 75.9 |
| C-S | [CH2]C(=O)N(C)CCN + [SH] | 71.2 |

**CN(CCO)C(=O)CC(F)(F)F**

| bond | radicals formed | enthalpy of homolysis (kcal/mol) |
| --- | --- | --- |
| C-F | CN(CCO)C(=O)C[C](F)F + [F] | 126.6 |
| O-H | CN(CC[O])C(=O)CC(F)(F)F + [H] | 105.6 |
| C-H | CN(CCO)C(=O)[CH]C(F)(F)F + [H] | 100.6 |
| C-O | [CH2]CN(C)C(=O)CC(F)(F)F + [OH] | 96.4 |
| C-H | CN([CH]CO)C(=O)CC(F)(F)F + [H] | 95.1 |
| C-C | [CH2]C(=O)N(C)CCO + F[C](F)F | 94.1 |
| C-H | [CH2]N(CCO)C(=O)CC(F)(F)F + [H] | 93.4 |
| C-H | CN(C[CH]O)C(=O)CC(F)(F)F + [H] | 92.2 |
| C-N | C[N]C(=O)CC(F)(F)F + [CH2]CO | 91.5 |
| C-N | C[N]CCO + O=[C]CC(F)(F)F | 90.8 |
| C-N | [CH3] + O=C(CC(F)(F)F)[N]CCO | 89.0 |
| C-C | CN([C]=O)CCO + [CH2]C(F)(F)F | 86.1 |
| C-C | [CH2]N(C)C(=O)CC(F)(F)F + [CH2]O | 81.1 |